## Conformers of CSN1CCO[C@@H](Br)C1 (computed, gas phase, atoms numbered as in the SMILES, hydrogens last, ±0.1 kcal/mol)

conformer	shape	energy above the lowest (kcal/mol)
1	C1-S2-N3-C4 116°; S2 on N3 equatorial; Br8 on C7 equatorial	0.00
2	C1-S2-N3-C4 -116°; S2 on N3 axial; Br8 on C7 equatorial	0.57
3	C1-S2-N3-C4 -118°	1.66